Electron affinities of radicals (computed, gas phase, 298.15 K, ±2 kJ/mol):

radical	anion	electron affinity (kJ/mol)
CC(C)c1cccc(O[CH]C#N)c1	CC(C)c1cccc(O[CH-]C#N)c1	162.7